Distorted molecules, calculated positions (Å), relaxed positions (Å), forces (eV/Å, ±0.009) and work on the way back, half of force times distance (eV). Atoms in the order of the SMILES, hydrogens last

## C#CCCC[C@@H](Cl)S(C)(=O)=O

22
positions, relaxed positions, forces, work
C -3.176 1.059 -1.446 -3.200 1.011 -1.444 -3.811 -0.787 0.152 0.065
C -2.008 1.157 -1.510 -2.020 1.257 -1.466 5.734 2.143 0.194 0.077
C -0.444 1.485 -1.416 -0.578 1.499 -1.478 -5.321 2.976 -1.717 0.431
C 0.161 0.230 -1.921 0.232 0.234 -1.783 4.915 0.654 9.584 0.837
C -0.214 -0.970 -0.873 -0.148 -0.975 -0.931 0.189 0.924 -3.670 0.110
C -0.132 -0.715 0.560 -0.140 -0.748 0.574 -0.315 2.838 1.464 -0.035
Cl -0.535 -2.117 1.397 -0.711 -2.214 1.402 -0.957 -2.330 1.219 0.200
S 1.493 -0.213 1.154 1.520 -0.328 1.148 0.326 -12.741 4.125 0.725
C 1.446 -0.413 3.033 1.454 -0.460 2.906 6.143 -6.811 -6.267 0.583
O 2.469 -1.221 0.777 2.433 -1.308 0.645 -0.980 0.518 -0.133 0.004
O 1.720 1.024 0.793 1.699 1.059 0.821 1.668 11.875 -3.126 0.147
H -4.212 0.839 -1.395 -4.243 0.815 -1.434 -0.068 0.088 -0.048 0.001
H -0.402 2.043 -0.399 -0.270 1.908 -0.515 0.983 -1.919 -1.430 0.277
H -0.252 2.354 -2.174 -0.347 2.261 -2.223 -0.395 -1.496 1.214 0.059
H 0.048 -0.009 -2.862 0.074 -0.049 -2.825 -0.903 -0.999 -4.654 -0.078
H 1.284 0.529 -1.648 1.289 0.469 -1.666 -1.624 -1.454 -1.290 0.051
H 0.414 -1.808 -1.070 0.519 -1.808 -1.148 0.812 -0.586 -0.246 0.052
H -1.201 -1.341 -1.137 -1.164 -1.286 -1.178 -0.319 0.271 0.264 -0.004
H -0.786 0.099 0.978 -0.792 0.069 0.879 0.370 -0.570 -0.803 0.047
H 1.269 -1.517 3.118 1.340 -1.497 3.197 0.792 1.342 0.547 0.063
H 2.374 0.046 3.208 2.411 -0.064 3.241 1.347 -0.069 0.779 0.042
H 0.752 0.097 3.294 0.641 0.155 3.281 -8.588 6.132 3.841 0.629

Sum of the work: 4.282 eV. Energy above the relaxed shape: 4.070 eV

## O=N[C@@H](COC(F)(F)F)C(=O)O

16
positions, relaxed positions, forces, work
O -2.770 0.433 -0.067 -2.751 0.408 -0.031 2.660 0.297 1.212 0.043
N -1.673 0.681 0.470 -1.723 0.647 0.535 -2.067 -0.572 -1.006 0.029
C -0.669 -0.455 0.351 -0.707 -0.469 0.421 -0.555 0.966 4.651 0.167
C 0.587 0.101 -0.119 0.569 0.121 -0.121 1.113 2.442 -0.562 0.015
O 0.201 0.518 -1.484 0.272 0.498 -1.471 1.481 -0.013 -0.240 0.051
C 1.234 1.060 -2.165 1.283 1.089 -2.127 0.613 1.931 0.338 0.049
F 0.905 1.401 -3.391 0.870 1.383 -3.343 -0.657 -0.799 -0.159 0.015
F 2.329 0.302 -2.214 2.355 0.295 -2.220 -0.320 -0.406 0.087 -0.003
F 1.652 2.247 -1.613 1.688 2.213 -1.530 -0.311 -0.822 0.340 0.022
C -0.471 -1.032 1.888 -0.484 -1.014 1.815 -3.608 0.536 -4.709 0.200
O 0.539 -1.010 2.443 0.569 -1.014 2.390 3.215 0.147 2.139 -0.009
O -1.626 -1.576 2.321 -1.626 -1.491 2.326 0.181 0.968 -2.020 0.036
H -1.090 -1.179 -0.226 -1.117 -1.244 -0.227 -0.980 -2.167 -1.731 0.085
H 0.895 1.053 0.463 0.858 0.996 0.459 -0.550 -1.606 -0.833 0.058
H 1.431 -0.588 -0.148 1.371 -0.614 -0.098 -0.263 -0.031 -0.017 0.008
H -1.432 -1.760 3.206 -1.429 -1.804 3.219 0.047 -0.873 2.509 0.036

Sum of the work: 0.802 eV. Energy above the relaxed shape: 0.824 eV

## CC(=O)OCC[Si](C)(C)C

26
positions, relaxed positions, forces, work
C -1.785 2.788 -2.996 -1.782 2.739 -3.081 5.820 4.681 -9.351 0.291
C -0.823 2.203 -2.299 -0.774 2.027 -2.229 3.619 -7.049 3.675 0.838
O 0.064 2.572 -1.611 0.167 2.547 -1.685 1.044 1.244 0.332 0.026
O -1.083 0.742 -2.370 -1.060 0.718 -2.139 3.299 0.850 2.427 0.308
C 0.022 -0.035 -1.319 -0.179 -0.053 -1.292 -11.825 -3.537 1.349 1.238
C -0.359 0.069 0.199 -0.545 0.076 0.170 -3.990 5.549 -2.403 0.425
Si 0.534 -0.992 1.208 0.537 -0.944 1.323 3.928 4.712 6.160 0.473
C 0.493 -2.564 0.754 0.432 -2.749 0.844 -3.571 -8.442 3.962 1.068
C 2.458 -0.527 1.169 2.306 -0.359 1.193 -9.090 6.396 3.875 1.275
C -0.026 -0.612 3.040 -0.091 -0.714 3.065 0.313 -15.002 -4.712 0.696
H -2.599 2.580 -2.719 -2.758 2.688 -2.602 -11.589 -2.149 4.882 1.091
H -1.896 2.251 -3.955 -1.864 2.250 -4.049 0.655 0.067 -0.011 0.011
H -1.634 3.790 -3.306 -1.484 3.774 -3.202 0.042 1.048 0.423 0.017
H 0.943 0.180 -1.419 0.843 0.272 -1.476 6.414 1.410 -2.009 -0.199
H -0.505 -1.177 -1.456 -0.304 -1.074 -1.647 2.476 3.004 -0.698 0.470
H -1.478 -0.152 0.271 -1.588 -0.223 0.308 1.305 -0.114 -0.059 -0.069
H -0.391 1.204 0.671 -0.465 1.124 0.467 0.661 -2.594 -1.325 0.214
H 0.668 -2.894 -0.167 0.804 -2.918 -0.168 1.085 -1.095 -3.814 0.089
H 0.854 -3.367 1.490 1.028 -3.365 1.519 0.946 1.468 -0.888 0.071
H -0.540 -3.039 1.003 -0.597 -3.109 0.886 0.475 1.257 -0.975 0.000
H 2.286 0.593 1.418 2.386 0.704 1.420 0.705 -1.361 -0.614 -0.041
H 2.933 -0.863 1.905 2.949 -0.901 1.889 4.365 -3.414 5.301 0.057
H 2.608 -0.613 0.269 2.706 -0.513 0.189 3.012 -1.145 -9.021 0.451
H 0.505 -1.265 3.729 0.507 -1.284 3.778 0.917 0.504 0.122 -0.001
H -0.127 0.211 3.305 -0.052 0.336 3.362 -0.752 13.625 4.150 0.942
H -1.006 -1.061 3.282 -1.126 -1.047 3.156 -0.266 0.090 -0.778 0.066

Sum of the work: 9.808 eV. Energy above the relaxed shape: 9.374 eV

## O=[N+]([O-])c1ccc(/C=C/C=N\S)cc1

22
positions, relaxed positions, forces, work
O -0.831 3.582 3.354 -0.853 3.549 3.295 -1.029 -1.819 -2.849 0.125
N -1.321 3.504 2.145 -1.278 3.559 2.149 0.964 6.037 3.633 0.194
O -1.913 4.555 1.746 -1.973 4.442 1.669 0.179 -2.495 -0.461 0.153
C -0.929 2.511 1.264 -0.927 2.426 1.285 -0.873 -2.034 -0.596 0.079
C -0.182 1.352 1.810 -0.146 1.403 1.804 -2.357 9.641 5.665 0.186
C -0.002 0.533 0.923 0.184 0.338 0.985 7.047 -13.055 -4.732 1.782
C -0.179 0.255 -0.657 -0.259 0.289 -0.344 -4.355 11.578 12.826 2.378
C 0.147 -0.763 -1.289 0.060 -0.817 -1.244 2.553 -9.003 -4.299 0.035
C 0.762 -1.924 -0.800 0.765 -1.922 -0.941 -4.200 0.522 -11.245 0.787
C 0.910 -3.024 -1.934 1.007 -2.951 -1.934 2.381 1.013 8.315 0.152
N 1.751 -3.998 -1.772 1.648 -4.056 -1.791 -3.744 1.456 -8.152 0.228
S 2.172 -4.267 -0.419 2.319 -4.407 -0.272 5.462 -6.094 9.169 1.502
C -1.105 1.273 -0.853 -1.044 1.340 -0.829 0.456 1.857 -0.846 0.066
C -1.448 2.460 -0.028 -1.385 2.415 -0.022 6.193 -9.540 4.614 0.424
H 0.241 1.538 2.879 0.189 1.455 2.828 -0.980 -1.073 -2.092 0.123
H 0.745 -0.399 1.600 0.794 -0.458 1.385 -1.927 1.953 -2.597 0.174
H -0.307 -0.659 -2.280 -0.321 -0.721 -2.256 0.626 -1.137 -0.344 0.027
H 1.175 -2.104 0.026 1.167 -2.071 0.054 2.870 -0.774 6.766 0.070
H 0.753 -2.809 -2.833 0.600 -2.781 -2.927 -2.082 2.108 -7.245 0.529
H 2.904 -5.707 -0.613 2.831 -5.577 -0.658 -1.365 3.008 0.461 0.235
H -1.427 1.352 -1.840 -1.391 1.312 -1.853 -1.081 0.278 -1.748 -0.014
H -1.834 3.174 -0.442 -1.989 3.231 -0.384 -4.738 7.575 -4.246 0.460

Sum of the work: 9.698 eV. Energy above the relaxed shape: 9.730 eV